Geometry (computed, gas phase, Å, at the energy minimum)

14
C4H4N2O2S2
S 0.867 -0.152 -2.445
H 0.125 -0.041 2.616
O 0.475 2.656 -2.660
C 0.678 -1.434 -1.335
N -0.059 0.378 -0.102
S -0.173 -1.990 1.235
O -0.278 3.043 -0.652
C -0.680 -0.744 2.431
H -0.910 -1.295 3.340
N 0.140 2.316 -1.530
H 0.937 -2.447 -1.595
C 0.172 -0.968 -0.143
C 0.267 0.894 -1.243
H -1.561 -0.216 2.084
SMILES: CSc1csc([N+](=O)[O-])n1

12
C4H4BrNS2
H -0.405 0.450 -2.437
H 0.472 1.930 -2.907
Br -2.603 -1.408 1.693
C 0.224 -1.333 2.119
S 1.538 0.898 -1.100
C 0.745 -0.008 0.157
S 1.676 -0.715 1.436
C 0.093 1.343 -2.074
H 0.215 -1.915 3.023
H -0.595 1.933 -1.477
C -0.820 -0.960 1.338
N -0.541 -0.213 0.228
SMILES: CSc1nc(Br)cs1

24
C8H13NS2
H -0.085 1.727 -1.080
H -0.951 2.746 4.026
H 2.553 0.189 -1.478
H 0.564 1.201 -2.642
H 0.294 1.895 3.074
C 1.909 -0.094 -0.644
C -0.065 0.910 -1.799
C 0.511 -1.491 -2.171
C -1.092 -1.869 0.206
H -0.488 -1.693 -2.559
C 0.488 -0.361 -1.148
C -0.384 -0.720 0.028
H -1.117 2.599 2.257
N -0.503 0.197 1.058
C -1.285 -0.254 1.992
S -1.944 -1.829 1.701
S -1.692 0.601 3.456
H 1.908 0.713 0.086
H -1.079 0.748 -2.164
C -0.766 2.114 3.162
H -1.160 -2.725 -0.442
H 1.148 -1.214 -3.010
H 0.907 -2.409 -1.736
H 2.327 -0.984 -0.173
SMILES: CSc1nc(C(C)(C)C)cs1

17
C6H7NOS2
C -2.514 -1.252 1.214
H -1.855 -2.031 0.844
H -1.999 -0.653 1.958
C 2.057 0.545 -0.403
C 0.641 0.731 -0.814
S -3.073 -0.213 -0.144
H 0.892 2.114 -2.492
H -3.414 -1.689 1.638
C 0.257 1.528 -1.851
O 2.945 1.118 -1.001
N -0.378 0.081 -0.147
S -1.443 1.482 -2.022
C -1.525 0.385 -0.677
H 3.384 -0.421 0.942
H 1.795 0.000 1.643
H 1.913 -1.358 0.552
C 2.316 -0.368 0.760
SMILES: CSc1nc(C(C)=O)cs1

15
C5H4F3NS2
F 1.435 2.436 -0.516
C 1.032 -0.717 -1.806
F 2.570 1.071 0.695
H -2.350 0.737 1.481
H 1.768 -0.784 -2.588
C 1.991 1.223 -0.497
N -0.073 0.024 0.101
F 2.957 1.207 -1.421
C -2.291 -0.273 1.872
S -2.294 -1.464 0.523
C 0.984 0.150 -0.764
H -1.393 -0.387 2.469
S -0.320 -1.769 -1.728
H -3.173 -0.502 2.466
C -0.842 -0.952 -0.286
SMILES: CSc1nc(C(F)(F)F)cs1